## Conformers, computed (gas phase, atoms numbered as in the SMILES, hydrogens last, ±0.1 kcal/mol)

### C=CO[C@@]1(S(=O)(=O)CCl)CCC[C@@H]2[C@H](C)[C@H](C)C[C@@]21CF

conformer  shape                                                                                                                                                                                                relative energy (kcal/mol)
1          C1-C2-O3-C4 -156°; C2-O3-C4-S5 -69°; O3-C4-S5-O6 80°; C4-S5-C8-Cl9 118°; C18-C19-C20-F21 -60°; O3 on C4 axial; S5 on C4 equatorial; C14 on C13 equatorial; C18 on C19 axial; C20 on C19 equatorial   0.00
2          C1-C2-O3-C4 -158°; C2-O3-C4-S5 -79°; O3-C4-S5-O6 59°; C4-S5-C8-Cl9 -91°; C18-C19-C20-F21 146°; O3 on C4 axial; S5 on C4 equatorial; C14 on C13 equatorial; C18 on C19 axial; C20 on C19 equatorial   0.17
3          C1-C2-O3-C4 137°; C2-O3-C4-S5 -166°; O3-C4-S5-O6 154°; C4-S5-C8-Cl9 -88°; C18-C19-C20-F21 152°; O3 on C4 axial; S5 on C4 equatorial; C14 on C13 equatorial; C18 on C19 axial; C20 on C19 equatorial  1.47
4          C1-C2-O3-C4 178°; C2-O3-C4-S5 -76°; O3-C4-S5-O6 80°; C4-S5-C8-Cl9 -164°; C18-C19-C20-F21 173°                                                                                                        3.45
5          C1-C2-O3-C4 167°; C2-O3-C4-S5 55°; O3-C4-S5-O6 154°; C4-S5-C8-Cl9 -179°; C18-C19-C20-F21 36°; O3 on C4 axial; S5 on C4 equatorial; C14 on C13 equatorial; C18 on C19 axial; C20 on C19 equatorial    3.78

### O=[N+]([O-])c1ccc(C(O)(O)CF)cc1

conformer  shape                                                                                             relative energy (kcal/mol)
1          O1-N2-C4-C5 2°; C6-C7-C8-O9 36°; C7-C8-O9-H17 68°; C7-C8-O10-H18 169°; C7-C8-C11-F12 -169°        0.00
2          O1-N2-C4-C5 -180°; C6-C7-C8-O9 -31°; C7-C8-O9-H17 167°; C7-C8-O10-H18 -167°; C7-C8-C11-F12 -180°  1.05
3          O1-N2-C4-C5 -1°; C6-C7-C8-O9 -150°; C7-C8-O9-H17 59°; C7-C8-O10-H18 176°; C7-C8-C11-F12 -60°      1.61
4          O1-N2-C4-C5 -2°; C6-C7-C8-O9 -163°; C7-C8-O9-H17 170°; C7-C8-O10-H18 -49°; C7-C8-C11-F12 -59°     1.71

### C=CCC/C(CC#N)=N\C

conformer  shape                                                                   relative energy (kcal/mol)
1          C1-C2-C3-C4 -123°; C2-C3-C4-C5 58°; C3-C4-C5-C6 53°; C4-C5-C6-C7 46°    0.00
2          C1-C2-C3-C4 3°; C2-C3-C4-C5 64°; C3-C4-C5-C6 36°; C4-C5-C6-C7 55°       0.14
3          C1-C2-C3-C4 121°; C2-C3-C4-C5 -68°; C3-C4-C5-C6 89°; C4-C5-C6-C7 52°    0.38
4          C1-C2-C3-C4 117°; C2-C3-C4-C5 59°; C3-C4-C5-C6 63°; C4-C5-C6-C7 46°     0.42
5          C1-C2-C3-C4 -117°; C2-C3-C4-C5 -178°; C3-C4-C5-C6 83°; C4-C5-C6-C7 57°  0.61

### Nc1ccc(C/C(O)=C/C(F)(F)F)cc1

conformer  shape                                                                                          relative energy (kcal/mol)
1          H16-N1-C2-C3 -27°; C4-C5-C6-C7 90°; C5-C6-C7-O8 -180°; C6-C7-O8-H22 180°; C7-C9-C10-F11 0°     0.00
2          H16-N1-C2-C3 -156°; C4-C5-C6-C7 -86°; C5-C6-C7-O8 180°; C6-C7-O8-H22 180°; C7-C9-C10-F11 124°  0.05
3          H16-N1-C2-C3 -27°; C4-C5-C6-C7 77°; C5-C6-C7-O8 67°; C6-C7-O8-H22 -178°; C7-C9-C10-F11 -2°     1.04
4          H16-N1-C2-C3 156°; C4-C5-C6-C7 83°; C5-C6-C7-O8 65°; C6-C7-O8-H22 -177°; C7-C9-C10-F11 116°    1.09
5          H16-N1-C2-C3 -155°; C4-C5-C6-C7 126°; C5-C6-C7-O8 -66°; C6-C7-O8-H22 178°; C7-C9-C10-F11 121°  1.24

### CO[C@@H]1CCC[C@@H]1C(C)C

conformer  shape                                relative energy (kcal/mol)
1          C1-O2-C3-C4 -80°; C6-C7-C8-C9 62°    0.00
2          C1-O2-C3-C4 -143°; C6-C7-C8-C9 175°  2.05
3          C1-O2-C3-C4 -79°; C6-C7-C8-C9 -169°  2.62
4          C1-O2-C3-C4 -79°; C6-C7-C8-C9 -39°   2.63
5          C1-O2-C3-C4 -166°; C6-C7-C8-C9 75°   3.58

### CO[C@@H]1CCC[C@H]1C(C)C

conformer  shape                                relative energy (kcal/mol)
1          C1-O2-C3-C4 -78°; C6-C7-C8-C9 -55°   0.00
2          C1-O2-C3-C4 -169°; C6-C7-C8-C9 -54°  0.64
3          C1-O2-C3-C4 -69°; C6-C7-C8-C9 76°    2.09
4          C1-O2-C3-C4 56°; C6-C7-C8-C9 177°    3.66